Isomers of C6H9NO2 (calculated, gas phase, 298.15 K, ±0.19 kcal/mol)

isomer: relative enthalpy (kcal/mol)
- CCC(=O)/C=C\C(N)=O: 2.0
- CCC(=O)/C=C/C(N)=O: 0.0